# Computed isomers (gas phase, 298.15 K)

## C11H13F3N4O2 (±0.3 kcal/mol)

isomer: ΔH relative to the lowest isomer listed (kcal/mol)
CN(CN)c1cccc(C(N)=O)c1/C=N/OC(F)(F)F: 0.0
CN(CN)c1cccc(C(N)=O)c1/C=N\OC(F)(F)F: 0.0

## C12H19F3OS (±0.7 kcal/mol)

OCC[C@@H]1CC[C@@H]2SCCC[C@H]2[C@@H]1C(F)(F)F: 0.0
FC(F)(F)C1(SC2CCOCC2)CCCCC1: 13.3

## C10H7N5O2 (±0.7 kcal/mol)

N#Cc1nnn(CC(=O)c2ccccn2)c1O: 0.0
Cc1nnoc1C(=O)c1cccc2[nH]nnc12: 25.1